Conformers, computed (gas phase, atoms numbered as in the SMILES, hydrogens last, ±0.4 kJ/mol)

**C=C[C@]1(OC(F)(F)F)C[C@@H]2CCN[C@](OC)(SC)[C@@H]2[C@H]1OC**

conformer: shape, relative energy (kJ/mol)
1: C1-C2-C3-O4 -7°; C2-C3-O4-C5 -87°; C3-O4-C5-F6 41°; N13-C14-O15-C16 -48°; N13-C14-S17-C18 173°, 0.0
2: C1-C2-C3-O4 127°; C2-C3-O4-C5 -42°; C3-O4-C5-F6 76°; N13-C14-O15-C16 -67°; N13-C14-S17-C18 32°; C9 on C10 axial; O15 on C14 equatorial; S17 on C14 axial; C20 on C19 equatorial, 15.8
3: C1-C2-C3-O4 5°; C2-C3-O4-C5 -92°; C3-O4-C5-F6 45°; N13-C14-O15-C16 -41°; N13-C14-S17-C18 -44°, 17.7
4: C1-C2-C3-O4 -20°; C2-C3-O4-C5 -81°; C3-O4-C5-F6 -85°; N13-C14-O15-C16 -65°; N13-C14-S17-C18 19°, 19.6
5: C1-C2-C3-O4 -117°; C2-C3-O4-C5 -35°; C3-O4-C5-F6 -47°; N13-C14-O15-C16 177°; N13-C14-S17-C18 72°, 24.9

**C=C[C@]1(OC(F)(F)F)CCNC1**

1: C1-C2-C3-O4 8°; C2-C3-O4-C5 87°; C3-O4-C5-F6 -40°, 0.0
2: C1-C2-C3-O4 143°; C2-C3-O4-C5 -82°; C3-O4-C5-F6 -82°, 0.8
3: C1-C2-C3-O4 -107°; C2-C3-O4-C5 -85°; C3-O4-C5-F6 43°, 3.6
4: C1-C2-C3-O4 -9°; C2-C3-O4-C5 -87°; C3-O4-C5-F6 161°, 9.5
5: C1-C2-C3-O4 -3°; C2-C3-O4-C5 170°; C3-O4-C5-F6 -67°, 12.4

**C=C[C@]1(OC(F)(F)F)CN[C@H]2CNCC[C@H]21**

1: C1-C2-C3-O4 122°; C2-C3-O4-C5 46°; C3-O4-C5-F6 -79°; N10 on C11 axial; C3 on C16 equatorial, 0.0
2: C1-C2-C3-O4 -7°; C2-C3-O4-C5 -90°; C3-O4-C5-F6 153°; N10 on C11 axial; C3 on C16 equatorial, 2.8
3: C1-C2-C3-O4 -10°; C2-C3-O4-C5 -87°; C3-O4-C5-F6 40°; N10 on C11 equatorial; C3 on C16 axial, 3.8
4: C1-C2-C3-O4 -126°; C2-C3-O4-C5 50°; C3-O4-C5-F6 -81°; N10 on C11 axial; C3 on C16 equatorial, 6.3
5: C1-C2-C3-O4 -6°; C2-C3-O4-C5 -90°; C3-O4-C5-F6 153°; N10 on C11 axial; C3 on C16 equatorial, 9.8

**C=C[C@]1(OC(F)(F)F)CN[C@H]2CNCC[C@@H]21**

1: C1-C2-C3-O4 139°; C2-C3-O4-C5 -55°; C3-O4-C5-F6 79°; N10 on C11 equatorial; C3 on C16 equatorial, 0.0
2: C1-C2-C3-O4 -8°; C2-C3-O4-C5 -87°; C3-O4-C5-F6 -93°; N10 on C11 equatorial; C3 on C16 equatorial, 6.6
3: C1-C2-C3-O4 -3°; C2-C3-O4-C5 158°; C3-O4-C5-F6 48°; N10 on C11 equatorial; C3 on C16 equatorial, 7.4
4: C1-C2-C3-O4 140°; C2-C3-O4-C5 154°; C3-O4-C5-F6 -72°; N10 on C11 equatorial; C3 on C16 equatorial, 11.0
5: C1-C2-C3-O4 -137°; C2-C3-O4-C5 41°; C3-O4-C5-F6 161°; N10 on C11 equatorial; C3 on C16 equatorial, 17.8